**Geometry of O=C(O)[C@H]1COC(=O)[C@@H]1Oc1ccccc1, C11H10O5 (calculated, gas phase, Å, at the energy minimum)**

26
O=C(O)[C@H]1COC(=O)[C@@H]1Oc1ccccc1 C11H10O5
H -1.6119 -0.1595 -2.5902
C 1.0374 -1.5276 -0.9878
H -3.3323 1.6642 2.7564
O 2.6640 1.0771 -0.0749
O -0.1769 0.5628 -0.6506
H 0.6511 1.5667 3.2956
C -1.6533 1.1610 2.1099
C -0.4445 1.7312 1.4193
O -1.7499 0.0309 2.5059
C -0.8420 -0.8825 -2.3630
H 1.9338 -3.4061 -1.4735
O 1.8562 2.1451 1.7234
C 0.6063 2.2189 2.4231
H -0.7379 2.5444 0.7572
C 0.0305 -0.6271 -1.3092
H 0.4581 3.2465 2.7370
H 1.7538 -1.3088 -0.2113
C 0.3481 0.7053 0.6385
C 0.2821 -2.9765 -2.7718
C 1.1493 -2.7060 -1.7231
H 0.3799 -3.8909 -3.3383
O -2.6086 2.0913 2.2792
H -1.3920 -2.2508 -3.9082
C -0.7114 -2.0544 -3.0921
C 1.7605 1.2934 0.6715
H 0.3495 -0.2485 1.1770

Rotational constants (GHz): 0.878, 0.352, 0.280